Calculated tautomeric equilibria (gas phase, 298.15 K, machine-learned potential, ±0.4 kcal/mol)

tautomer A	tautomer B	ΔH (A to B) (kcal/mol)	ΔG (A to B) (kcal/mol)	B at equilibrium (%)
C=C(O)ONCC(C)C	CC(=O)ONCC(C)C	-24.7	-25.7	>99
C=C(O)ONCC(F)(F)F	CC(=O)ONCC(F)(F)F	-26.4	-27.0	>99